Proton affinities (calculated, gas phase, 298.15 K, machine-learned potential, ±2 kJ/mol)

CC(=O)OCNC(=O)OCN(C)C:

ion formed	atom	proton affinity (kJ/mol)
CC(=O)OCNC(=O)OC[NH+](C)C	N	963.6

C=Cc1ccc(C2CC2)nn1:

ion formed	atom	proton affinity (kJ/mol)
C=Cc1ccc(C2CC2)[nH+]n1	N	957.9
C=Cc1ccc(C2CC2)n[nH+]1	N	956.8

CN(C)c1ccc2cccc(C#N)c2c1:

ion formed	atom	proton affinity (kJ/mol)
C[NH+](C)c1ccc2cccc(C#N)c2c1	N	926.0
CN(C)c1ccc2cccc(C#[NH+])c2c1	N	858.0

C=C(C)CC(=O)ON=CC:

ion formed	atom	proton affinity (kJ/mol)
C=C(C)CC(=O)O[NH+]=CC	N	886.2
C=C(C)CC(=[OH+])ON=CC	O	877.0
C=C(C)CC(=O)[OH+]N=CC	O	785.8

Nc1cccc(NC2CCC(NC(=O)c3ccccc3)SC2)c1:

ion formed	atom	proton affinity (kJ/mol)
Nc1cccc([NH2+]C2CCC(NC(=O)c3ccccc3)SC2)c1	N	960.3
Nc1cccc(NC2CCC(NC(=[OH+])c3ccccc3)SC2)c1	O	920.4
[NH3+]c1cccc(NC2CCC(NC(=O)c3ccccc3)SC2)c1	N	906.6
Nc1cccc(NC2CCC(NC(=O)c3ccccc3)[SH+]C2)c1	S	878.6